Calculated effects of one substituent (gas phase, 298.15 K, ±1.9 kJ/mol)

Addition of methanol to the carbonyl group with CO:

substituent: molecule, product, reaction enthalpy (kJ/mol)
dimethylphosphino: CP(C)CC(CC=O)B(O)O, COC(O)CC(CP(C)C)B(O)O, -49
vinyl: C=CCC(CC=O)B(O)O, C=CCC(CC(O)OC)B(O)O, -48
acetoxy: CC(=O)OCC(CC=O)B(O)O, COC(O)CC(COC(C)=O)B(O)O, -47
aminomethyl: NCCC(CC=O)B(O)O, COC(O)CC(CCN)B(O)O, -46
H: CC(CC=O)B(O)O, COC(O)CC(C)B(O)O, -44
4-(trifluoromethyl)phenyl: O=CCC(Cc1ccc(C(F)(F)F)cc1)B(O)O, COC(O)CC(Cc1ccc(C(F)(F)F)cc1)B(O)O, -42
carboxymethyl: O=CCC(CCC(=O)O)B(O)O, COC(O)CC(CCC(=O)O)B(O)O, -42
hydroxymethyl: O=CCC(CCO)B(O)O, COC(O)CC(CCO)B(O)O, -36

Bond dissociation enthalpy:

substituent: molecule, product, bond dissociation enthalpy (kJ/mol)
vinyl: C=CCC(C)CC, C=C[CH]C(C)CC + [H], 356
phenyl: CCC(C)Cc1ccccc1, CCC(C)[CH]c1ccccc1 + [H], 370
acetyl: CCC(C)CC(C)=O, CCC(C)[CH]C(C)=O + [H], 385
dimethylamino: CCC(C)CN(C)C, CCC(C)[CH]N(C)C + [H], 385
methylthio: CCC(C)CSC, CCC(C)[CH]SC + [H], 387
mercapto: CCC(C)CS, CCC(C)[CH]S + [H], 392
methoxycarbonyl: CCC(C)CC(=O)OC, CCC(C)[CH]C(=O)OC + [H], 393
carboxy: CCC(C)CC(=O)O, CCC(C)[CH]C(=O)O + [H], 394
carbamoyl: CCC(C)CC(N)=O, CCC(C)[CH]C(N)=O + [H], 396
hydroxy: CCC(C)CO, CCC(C)[CH]O + [H], 398
methoxy: CCC(C)COC, CCC(C)[CH]OC + [H], 398
cyclopropyl: CCC(C)CC1CC1, CCC(C)[CH]C1CC1 + [H], 404
nitro: CCC(C)C[N+](=O)[O-], CCC(C)[CH][N+](=O)[O-] + [H], 405
ethyl: CCCC(C)CC, CC[CH]C(C)CC + [H], 412
hydroxymethyl: CCC(C)CCO, CCC(C)[CH]CO + [H], 412
bromo: CCC(C)CBr, CCC(C)[CH]Br + [H], 414
isopropyl: CCC(C)CC(C)C, CCC(C)[CH]C(C)C + [H], 415
aminomethyl: CCC(C)CCN, CCC(C)[CH]CN + [H], 416
trifluoromethyl: CCC(C)CC(F)(F)F, CCC(C)[CH]C(F)(F)F + [H], 422
H: CCC(C)C, [CH2]C(C)CC + [H], 425

vinyl: C=CCC(=C=O)C(N)=O, C=C[CH]C(=C=O)C(N)=O + [H], 339
methyl: CCC(=C=O)C(N)=O, C[CH]C(=C=O)C(N)=O + [H], 379
methoxymethyl: COCCC(=C=O)C(N)=O, COC[CH]C(=C=O)C(N)=O + [H], 384
hydroxymethyl: NC(=O)C(=C=O)CCO, NC(=O)C(=C=O)[CH]CO + [H], 386
H: CC(=C=O)C(N)=O, [CH2]C(=C=O)C(N)=O + [H], 387
fluoro: NC(=O)C(=C=O)CF, NC(=O)C(=C=O)[CH]F + [H], 398